**Isomers of C5H6O3, calculated (isolated molecules, 298.15 K, ±0.4 kcal/mol)**

isomer                    ΔH relative to the lowest isomer listed (kcal/mol)
O=C[C@@H]1CCOC1=O         20.1
O=C(O)C(=O)C1CC1          28.0
O=C([C@@H]1CO1)[C@H]1CO1  83.1
CC(=O)[C@@H]1COC1=O       27.8
O=C[C@@H]1C[C@H]1C(=O)O   26.6
C#CC[C@@H]1OCOO1          129.5
C=C(C(=O)O)[C@@H]1CO1     45.8
O=C[C@@H]1C=CCOO1         104.9
O=C(O)C1=C[C@@H]1CO       68.4
C[C@@H]1CC(=O)OC1=O       0.0
O=C[C@@H]1COC(=O)C1       20.8
O=C1OC[C@@H]1[C@H]1CO1    57.0